Computed geometry and vibrations (gas phase, Å, at the energy minimum):

C=C[C@@H](COC)S/C=C/P(C)C, C9H17OPS

Harmonic vibrations (cm^-1): 14, 28, 46, 59, 67, 99, 113, 147, 162, 184, 200, 212, 226, 255, 279, 282, 309, 345, 352, 359, 399, 569, 686, 721, 725, 752, 768, 796, 831, 832, 886, 888, 932, 936, 962, 964, 968, 1020, 1052, 1074, 1164, 1178, 1194, 1197, 1223, 1244, 1284, 1304, 1310, 1313, 1327, 1329, 1416, 1463, 1466, 1468, 1476, 1481, 1482, 1501, 1509, 1524, 1604, 1685, 2978, 2998, 3020, 3023, 3025, 3055, 3057, 3105, 3111, 3111, 3129, 3129, 3141, 3146, 3147, 3181, 3237
Zero-point energy: 151.9 kcal/mol
Entropy at 298.15 K (vibrations below 60 cm^-1 counted as 60): 549.8 J/(mol K)
Rotational constants (GHz): 1.548, 0.254, 0.234

29
C=C[C@@H](COC)S/C=C/P(C)C
H -1.932 -3.300 -0.463
H -2.549 -1.169 0.574
H 3.075 -2.365 2.041
H 4.633 1.207 -0.524
C -4.652 2.060 -0.104
H -1.122 -2.396 -1.856
C 0.930 0.090 -0.143
H 3.787 -0.863 2.663
H -4.390 3.033 -0.528
H 2.012 0.761 1.532
C 3.819 -1.593 1.853
C -2.880 1.007 -1.185
C -2.009 -1.197 -0.364
H -1.164 -0.006 -1.916
C -1.670 -2.358 -0.923
O -3.509 1.250 0.049
H -5.390 1.579 -0.754
H 4.803 -2.062 1.841
C -1.663 0.130 -0.955
C 2.017 0.139 0.639
H 0.921 -0.545 -1.023
P 3.497 -0.811 0.219
S -0.507 1.043 0.127
C 4.753 0.530 0.320
H -3.566 0.491 -1.868
H -2.575 1.953 -1.649
H -5.082 2.202 0.883
H 4.663 1.097 1.247
H 5.750 0.093 0.268

CC(C)C1=C[C@@H]1C1CCC1, C10H16

Harmonic vibrations (cm^-1): 40, 53, 75, 135, 176, 200, 225, 261, 293, 314, 365, 428, 483, 581, 640, 682, 737, 786, 790, 874, 907, 933, 937, 949, 951, 974, 988, 1021, 1035, 1072, 1092, 1120, 1150, 1160, 1198, 1203, 1215, 1240, 1255, 1259, 1270, 1286, 1325, 1337, 1362, 1402, 1419, 1420, 1480, 1489, 1494, 1497, 1507, 1515, 1517, 1815, 3018, 3032, 3034, 3036, 3044, 3047, 3052, 3064, 3105, 3109, 3110, 3114, 3119, 3120, 3127, 3275
Zero-point energy: 146.3 kcal/mol
Entropy at 298.15 K (vibrations below 60 cm^-1 counted as 60): 434.2 J/(mol K)
Rotational constants (GHz): 2.890, 0.692, 0.595

26
CC(C)C1=C[C@@H]1C1CCC1
C -1.987 1.091 1.914
H 0.533 -1.981 -0.588
H -2.158 -0.707 3.150
H 1.147 2.784 -0.159
C -0.562 1.004 -0.288
H 3.421 -0.665 -2.620
C 0.683 1.848 -0.411
H 2.836 1.001 -2.688
H -0.067 0.109 1.585
C -2.605 -0.283 2.252
H -1.417 1.260 -0.918
H -1.608 1.703 2.730
H 0.927 -0.595 -2.610
H -2.667 1.688 1.305
H -2.601 -0.764 0.117
C 1.487 -0.374 -1.695
C -1.935 -0.840 0.978
H 3.453 0.345 -1.171
C -0.961 0.363 1.010
H 2.094 -1.477 0.065
C 0.741 0.678 -0.969
H -3.688 -0.350 2.331
H -1.513 -1.843 1.014
C 1.535 -1.651 -0.856
C 2.883 0.106 -2.070
H 2.027 -2.450 -1.409

Clc1nc(Cl)nc(/C=N\C2CCCCCC2)n1, C11H14Cl2N4

Harmonic vibrations (cm^-1): 14, 38, 53, 88, 114, 149, 166, 168, 181, 218, 242, 275, 302, 313, 372, 401, 437, 451, 475, 482, 510, 520, 591, 660, 683, 734, 778, 799, 821, 837, 865, 869, 881, 911, 940, 966, 976, 993, 996, 1032, 1040, 1049, 1098, 1136, 1164, 1169, 1198, 1226, 1235, 1257, 1296, 1301, 1306, 1317, 1345, 1366, 1369, 1377, 1383, 1397, 1401, 1402, 1406, 1415, 1484, 1490, 1493, 1494, 1506, 1510, 1549, 1565, 1685, 3012, 3016, 3023, 3029, 3032, 3036, 3050, 3062, 3067, 3071, 3078, 3079, 3092, 3130
Zero-point energy: 155.1 kcal/mol
Entropy at 298.15 K (vibrations below 60 cm^-1 counted as 60): 526.2 J/(mol K)
Rotational constants (GHz): 0.756, 0.177, 0.150

31
Clc1nc(Cl)nc(/C=N\C2CCCCCC2)n1
C 0.157 -1.772 0.637
H -0.182 -0.198 -1.897
H -0.025 0.316 1.060
H 0.632 -2.473 -1.351
H -0.768 1.160 -0.958
H -1.973 -3.318 0.004
H -0.698 -1.885 1.309
H 1.046 -1.975 1.237
C 0.322 3.674 1.539
H -1.439 -3.959 -1.534
C 1.828 2.223 0.760
Cl 3.718 4.990 2.580
N 0.537 2.553 0.870
H -2.763 0.092 -1.454
N 2.844 2.942 1.254
C -1.407 -3.070 -0.899
H -3.152 -2.221 -1.794
C 0.237 -0.307 0.202
C -2.110 -1.934 -1.632
H -1.665 -1.819 -2.626
Cl -1.311 4.159 1.711
H -2.433 -0.657 0.089
C 2.247 1.006 0.012
C 2.473 4.031 1.905
H 3.278 1.070 -0.326
N 1.605 -0.061 -0.240
N 1.232 4.467 2.088
C -0.682 0.073 -0.964
C -2.068 -0.573 -0.939
C 0.040 -2.797 -0.491
H 0.480 -3.736 -0.154

CC(=O)CCC(F)(F)F, C5H7F3O

Harmonic vibrations (cm^-1): 24, 62, 89, 122, 128, 226, 313, 363, 445, 473, 543, 556, 592, 665, 756, 835, 875, 926, 968, 1045, 1099, 1154, 1179, 1209, 1258, 1290, 1342, 1357, 1401, 1439, 1468, 1478, 1486, 1487, 1778, 3044, 3050, 3087, 3094, 3117, 3147, 3167
Zero-point energy: 74.5 kcal/mol
Entropy at 298.15 K (vibrations below 60 cm^-1 counted as 60): 409.9 J/(mol K)
Rotational constants (GHz): 3.552, 0.754, 0.706

16
CC(=O)CCC(F)(F)F
H 2.805 0.930 -0.113
C 1.204 -0.336 -0.750
H -0.274 1.164 -0.449
C 2.371 0.567 -1.044
C 0.081 0.269 0.066
C -1.051 -0.715 0.293
F -2.700 0.958 0.480
H 2.032 1.440 -1.603
O 1.157 -1.481 -1.139
F -1.752 0.304 2.300
H -0.698 -1.595 0.827
H -1.466 -1.053 -0.654
H 3.120 0.030 -1.617
H 0.497 0.613 1.016
F -3.158 -0.983 1.295
C -2.167 -0.109 1.093

CCOCOCCOC, C6H14O3

Harmonic vibrations (cm^-1): 29, 36, 51, 102, 120, 127, 192, 228, 234, 282, 365, 399, 462, 492, 635, 809, 837, 864, 973, 1014, 1028, 1076, 1110, 1125, 1162, 1165, 1181, 1190, 1193, 1230, 1242, 1245, 1304, 1322, 1348, 1372, 1394, 1420, 1438, 1455, 1485, 1496, 1500, 1505, 1514, 1518, 1525, 1531, 1540, 2990, 2997, 3018, 3030, 3034, 3045, 3048, 3051, 3087, 3093, 3103, 3122, 3134, 3143
Zero-point energy: 128.3 kcal/mol
Entropy at 298.15 K (vibrations below 60 cm^-1 counted as 60): 444.9 J/(mol K)
Rotational constants (GHz): 4.921, 0.526, 0.511

23
CCOCOCCOC
H 3.878 1.039 -2.457
O -1.894 -0.918 0.580
O 1.844 0.654 -2.517
H -0.513 -1.730 1.884
O 0.425 -0.677 0.484
C 1.723 0.434 -1.132
H 1.591 1.382 -0.598
H -2.049 -0.938 3.322
H 2.620 -0.053 -0.736
C -0.651 -1.503 0.825
H -3.027 0.523 3.409
C -2.195 0.162 1.461
H 2.828 2.468 -2.345
H -3.662 -0.918 2.602
H -0.638 -2.419 0.232
H -1.300 0.767 1.617
C 2.943 1.484 -2.810
H -2.925 0.773 0.934
C 0.519 -0.447 -0.912
H 0.645 -1.396 -1.444
C -2.766 -0.326 2.777
H -0.381 0.041 -1.288
H 2.986 1.600 -3.888

O=C(O)[C@@H](NOC(F)(F)F)C1CC1, C6H8F3NO3

Harmonic vibrations (cm^-1): 32, 48, 60, 75, 94, 151, 186, 194, 289, 312, 389, 416, 447, 475, 549, 581, 605, 626, 661, 701, 740, 774, 842, 861, 889, 918, 940, 969, 986, 1059, 1078, 1091, 1122, 1137, 1195, 1200, 1228, 1234, 1237, 1270, 1286, 1289, 1331, 1396, 1434, 1480, 1520, 1527, 1810, 3030, 3149, 3154, 3191, 3236, 3249, 3465, 3760
Zero-point energy: 95.7 kcal/mol
Entropy at 298.15 K (vibrations below 60 cm^-1 counted as 60): 469.5 J/(mol K)
Rotational constants (GHz): 1.142, 0.568, 0.439

21
O=C(O)[C@@H](NOC(F)(F)F)C1CC1
O -0.317 -2.575 0.965
H 2.585 -1.651 -0.921
C 1.478 0.188 -1.518
H 1.055 -1.971 -1.849
H 0.804 0.495 -2.303
C -0.494 2.553 1.106
F 0.513 2.737 0.260
H 1.336 -0.188 0.657
F -0.115 2.960 2.306
H 2.341 0.822 -1.387
C -0.631 -0.527 -0.239
O -0.847 1.251 1.236
H -0.761 -3.173 1.581
C 0.863 -0.408 -0.288
O -2.229 -1.456 1.302
H -0.986 -0.874 -1.216
H -2.273 0.570 0.133
C 1.623 -1.282 -1.242
F -1.504 3.313 0.697
N -1.290 0.760 -0.051
C -1.153 -1.546 0.771